## Reaction thermochemistry, computed (isolated molecules, 298.15 K, from a machine-learned potential, ±0.02 eV)

{"reaction": "O=C1CC([N+](=O)[O-])CO1 + chlorine, ClCl → O=C1OCC([N+](=O)[O-])C1Cl + hydrogen chloride, Cl", "type": "chlorination of a saturated carbon", "heat_of_reaction_ev": -1.012, "delta_g_ev": -0.985}
{"reaction": "O=C1CC([N+](=O)[O-])CO1 + chlorine, ClCl → O=C1CC([N+](=O)[O-])C(Cl)O1 + hydrogen chloride, Cl", "type": "chlorination of a saturated carbon", "heat_of_reaction_ev": -1.220, "delta_g_ev": -1.187}
{"reaction": "O=C1CC([N+](=O)[O-])CO1 + 3 hydrogen, [H][H] → NC1COC(=O)C1 + 2 water, O", "type": "reduction of the nitro group with hydrogen", "heat_of_reaction_ev": -4.627, "delta_g_ev": -4.477}
{"reaction": "COCCC(O)CO → C=C(O)CCOC + water, O", "type": "loss of water", "heat_of_reaction_ev": 0.230, "delta_g_ev": -0.256}
{"reaction": "COCCC(O)CO → COCC=CCO + water, O", "type": "loss of water", "heat_of_reaction_ev": 0.675, "delta_g_ev": 0.142}
{"reaction": "COCCC(O)CO → COCCC(O)C=O + hydrogen, [H][H]", "type": "loss of hydrogen from the alcohol", "heat_of_reaction_ev": 0.786, "delta_g_ev": 0.406}
{"reaction": "COCCC(O)CO + methane, C → methanol, CO + COCCC(C)O", "type": "exchange of groups with methane", "heat_of_reaction_ev": 0.310, "delta_g_ev": 0.215}